Computed conformers (gas phase, atoms numbered as in the SMILES, hydrogens last, machine-learned potential, ±0.4 kJ/mol)

CC(=O)OCNC(=O)Cc1ccc(C)cc1:

| conformer | shape | ΔE (kJ/mol) |
| --- | --- | --- |
| 1 | C1-C2-O4-C5 176°; C2-O4-C5-N6 -66°; O4-C5-N6-C7 -79°; C5-N6-C7-O8 -19°; N6-C7-C9-C10 -63° | 0.0 |
| 2 | C1-C2-O4-C5 180°; C2-O4-C5-N6 -68°; O4-C5-N6-C7 -90°; C5-N6-C7-O8 -6°; N6-C7-C9-C10 11° | 0.7 |
| 3 | C1-C2-O4-C5 -179°; C2-O4-C5-N6 -69°; O4-C5-N6-C7 -89°; C5-N6-C7-O8 -9°; N6-C7-C9-C10 -26° | 1.4 |
| 4 | C1-C2-O4-C5 -178°; C2-O4-C5-N6 180°; O4-C5-N6-C7 -87°; C5-N6-C7-O8 -6°; N6-C7-C9-C10 -15° | 10.7 |
| 5 | C1-C2-O4-C5 -180°; C2-O4-C5-N6 -69°; O4-C5-N6-C7 -87°; C5-N6-C7-O8 -7°; N6-C7-C9-C10 -179° | 10.8 |

CC(=O)OCNC(=O)Cc1ccc(F)cc1:

| conformer | shape | ΔE (kJ/mol) |
| --- | --- | --- |
| 1 | C1-C2-O4-C5 176°; C2-O4-C5-N6 -66°; O4-C5-N6-C7 -78°; C5-N6-C7-O8 -19°; N6-C7-C9-C10 -67° | 0.0 |
| 2 | C1-C2-O4-C5 -178°; C2-O4-C5-N6 -68°; O4-C5-N6-C7 -94°; C5-N6-C7-O8 -3°; N6-C7-C9-C10 96° | 3.9 |
| 3 | C1-C2-O4-C5 180°; C2-O4-C5-N6 68°; O4-C5-N6-C7 97°; C5-N6-C7-O8 3°; N6-C7-C9-C10 -72° | 4.4 |
| 4 | C1-C2-O4-C5 -177°; C2-O4-C5-N6 179°; O4-C5-N6-C7 -85°; C5-N6-C7-O8 -7°; N6-C7-C9-C10 -15° | 11.6 |
| 5 | C1-C2-O4-C5 -178°; C2-O4-C5-N6 163°; O4-C5-N6-C7 -82°; C5-N6-C7-O8 163°; N6-C7-C9-C10 80° | 12.8 |